# Bonds broken and formed, calculated (gas phase, 298.15 K, bond dissociation enthalpies in kcal/mol, ±0.5 kcal/mol)

C=CCCc1ccccc1 + OO (hydrogen peroxide) → C=CCCc1cccc(O)c1 + O (water)
Broken: C-H in C=CCCc1ccccc1 112.5, O-O in OO (hydrogen peroxide) 50.1
Formed: C-O in C=CCCc1cccc(O)c1 111.4, H-O in O (water) 118.6
ΔH = 162.6 - 230.0 = -67.4 kcal/mol

NC1CCCC(C2CC2)N1 + CCl (chloromethane) → CC1CC1 (methylcyclopropane) + NC1CCCC(Cl)N1
Broken: C-C in NC1CCCC(C2CC2)N1 91.2, C-Cl in CCl (chloromethane) 83.6
Formed: C-C in CC1CC1 (methylcyclopropane) 98.5, C-Cl in NC1CCCC(Cl)N1 83.4
ΔH = 174.8 - 181.9 = -7.1 kcal/mol